Geometry and vibrations of NS(=O)(=O)[C@@H]1CCC[C@@H]1C(=O)Nc1cnccn1, C10H14N4O3S (computed, isolated molecules, Å, at the energy minimum):

32
NS(=O)(=O)[C@@H]1CCC[C@@H]1C(=O)Nc1cnccn1
H -2.465 -5.358 1.590
C 1.382 0.925 0.209
H 0.030 1.021 -2.287
C 2.132 1.538 -2.051
H 0.323 2.757 -2.424
C -1.898 -4.447 1.463
H -2.252 3.742 0.440
H 3.294 0.312 -0.639
H 3.179 2.017 -0.201
H 2.276 0.705 -2.733
C 0.627 1.849 -1.908
O 1.153 -1.153 -0.973
C -0.518 -2.195 1.168
H 0.711 2.946 -0.033
S -1.263 1.777 0.143
N -1.961 3.182 -0.348
N 0.176 -0.987 1.084
O -1.234 1.779 1.577
C 0.415 1.962 -0.400
H -2.483 -3.564 3.341
C -1.909 -3.455 2.431
H 0.083 -3.071 -0.717
H -0.059 -0.345 1.827
C 0.897 -0.509 0.026
N -1.218 -2.324 2.290
H -2.710 3.004 -1.001
C 2.636 1.178 -0.637
N -1.189 -4.318 0.340
O -1.877 0.710 -0.581
H 2.677 2.394 -2.446
C -0.495 -3.195 0.183
H 1.540 1.124 1.268

Harmonic vibrations (cm^-1): 28, 30, 64, 70, 94, 109, 125, 151, 170, 199, 238, 245, 261, 303, 341, 363, 372, 422, 424, 487, 530, 548, 581, 595, 615, 635, 653, 684, 748, 766, 772, 792, 840, 861, 872, 908, 910, 914, 944, 963, 976, 983, 1006, 1028, 1041, 1072, 1085, 1090, 1133, 1164, 1181, 1184, 1202, 1219, 1223, 1248, 1274, 1286, 1292, 1299, 1327, 1330, 1343, 1360, 1400, 1403, 1451, 1485, 1490, 1498, 1516, 1564, 1591, 1593, 1630, 1754, 3059, 3067, 3075, 3081, 3094, 3121, 3130, 3143, 3181, 3200, 3250, 3536, 3571, 3650
Zero-point energy: 667.0 kJ/mol
Entropy at 298.15 K (vibrations below 60 cm^-1 counted as 60): 544.0 J/(mol K)
Rotational constants (GHz): 0.671, 0.274, 0.224